Calculated positions (Å), relaxed molecules. Atoms in the order of the SMILES, hydrogens last

CC(C)(C)[C@H](CS(C)(=O)=O)C(=O)O:

atom x y z
C1 -1.261 2.222 -0.396
C2 -0.631 0.954 -0.972
C3 -1.726 0.089 -1.593
C4 0.378 1.366 -2.044
C5 0.134 0.189 0.154
C6 0.591 -1.195 -0.295
S7 2.020 -1.816 0.562
C8 1.489 -2.064 2.229
O9 3.019 -0.784 0.564
O10 2.316 -3.100 -0.001
C11 -0.737 0.054 1.381
O12 -1.587 -0.785 1.544
O13 -0.470 0.995 2.307
H14 -1.686 2.815 -1.206
H15 -0.523 2.832 0.125
H16 -2.067 1.991 0.301
H17 -2.278 0.679 -2.326
H18 -2.427 -0.267 -0.841
H19 -1.313 -0.775 -2.113
H20 0.874 0.511 -2.500
H21 1.145 2.019 -1.626
H22 -0.136 1.909 -2.838
H23 1.005 0.790 0.420
H24 0.936 -1.188 -1.328
H25 -0.200 -1.937 -0.197
H26 2.327 -2.550 2.724
H27 1.288 -1.103 2.695
H28 0.614 -2.707 2.238
H29 -1.098 0.855 3.029

CCCC(=O)COC(F)(F)F:

atom x y z
C1 -0.061 -2.925 1.366
C2 0.904 -1.817 0.972
C3 0.174 -0.633 0.365
C4 1.095 0.486 -0.037
O5 2.292 0.463 0.126
C6 0.506 1.709 -0.718
O7 -0.923 1.676 -0.631
C8 -1.553 2.564 -1.411
F9 -2.850 2.456 -1.198
F10 -1.322 2.353 -2.712
F11 -1.183 3.823 -1.156
H12 -0.781 -2.575 2.105
H13 -0.623 -3.281 0.502
H14 0.469 -3.774 1.793
H15 1.637 -2.191 0.257
H16 1.472 -1.482 1.839
H17 -0.402 -0.925 -0.518
H18 -0.567 -0.222 1.055
H19 0.820 1.697 -1.763
H20 0.895 2.603 -0.237

COC/N=C(\CNC(C)=O)OC:

atom x y z
C1 0.212 1.580 2.415
O2 -0.072 1.720 1.031
C3 -1.358 1.239 0.690
N4 -1.479 -0.189 0.891
C5 -1.115 -0.950 -0.063
C6 -0.564 -0.561 -1.414
N7 0.695 0.137 -1.268
C8 1.635 0.072 -2.247
C9 2.896 0.855 -1.978
O10 1.482 -0.587 -3.262
O11 -1.189 -2.280 0.057
C12 -1.701 -2.764 1.300
H13 1.181 2.037 2.584
H14 -0.544 2.098 3.011
H15 0.238 0.532 2.708
H16 -2.104 1.728 1.320
H17 -1.514 1.542 -0.346
H18 -0.390 -1.454 -2.005
H19 -1.300 0.050 -1.945
H20 0.812 0.764 -0.487
H21 3.718 0.153 -1.858
H22 2.825 1.478 -1.089
H23 3.110 1.477 -2.843
H24 -1.707 -3.844 1.206
H25 -2.704 -2.381 1.470
H26 -1.061 -2.449 2.121

C#C[C@H]1NC(=O)[C@@H]1NC(C)=O:

atom x y z
C1 1.271 -0.629 -3.617
C2 1.182 -0.566 -2.417
C3 1.051 -0.479 -0.970
N4 2.215 0.062 -0.259
C5 1.508 0.991 0.462
O6 1.780 1.712 1.379
C7 0.248 0.742 -0.404
N8 -0.997 0.526 0.256
C9 -1.080 -0.296 1.343
C10 -2.396 -0.300 2.073
O11 -0.130 -0.975 1.689
H12 1.355 -0.684 -4.674
H13 0.691 -1.412 -0.542
H14 3.070 -0.407 -0.010
H15 0.129 1.514 -1.158
H16 -1.774 1.117 0.030
H17 -3.199 0.159 1.501
H18 -2.657 -1.325 2.317
H19 -2.267 0.248 3.005